Reaction enthalpies from bond strengths (computed, gas phase, 298.15 K, bond dissociation enthalpies in kcal/mol, machine-learned potential, ±0.6 kcal/mol):

O=C(c1ccc([N+](=O)[O-])cc1)C1CO1 + BrBr (bromine) → O=[N+]([O-])c1ccc(Br)cc1 + O=C(Br)C1CO1
Broken: C-C in O=C(c1ccc([N+](=O)[O-])cc1)C1CO1 96.5, Br-Br in BrBr (bromine) 46.0
Formed: C-Br in O=[N+]([O-])c1ccc(Br)cc1 81.8, C-Br in O=C(Br)C1CO1 69.2
ΔH = 142.5 - 151.0 = -8.5 kcal/mol